## Calculated electron affinities of radicals (isolated molecules, 298.15 K, machine-learned potential, ±0.6 kcal/mol)

radical: anion | electron affinity (kcal/mol)
FC(F)C1CCC[N]C1: FC(F)C1CCC[N-]C1 | 27.0
OCC1C[N]1: OCC1C[N-]1 | 33.1
CC(=O)C[C](CO)C(=O)NCc1ccccc1: CC(=O)C[C-](CO)C(=O)NCc1ccccc1 | 47.1
[CH2]C(=O)Oc1c[nH]c(CO)n1: [CH2-]C(=O)Oc1c[nH]c(CO)n1 | 48.5
[CH2]C(=O)Nc1cccc(C=CCS)c1: [CH2-]C(=O)Nc1cccc(C=CCS)c1 | 50.2
[O]CC1CN1: [O-]CC1CN1 | 51.9
CCOC1CCCCC[C](S(=O)(=O)Nc2nnsn2)C1: CCOC1CCCCC[C-](S(=O)(=O)Nc2nnsn2)C1 | 52.6
CC(=O)Nc1cccc(C=CC[S])c1: CC(=O)Nc1cccc(C=CC[S-])c1 | 60.2
CSc1cccc2ccc([S])cc12: CSc1cccc2ccc([S-])cc12 | 60.2
CC(=O)[CH]C(CO)C(=O)NCc1ccccc1: CC(=O)[CH-]C(CO)C(=O)NCc1ccccc1 | 61.3
[CH2]C(=O)CC(CO)C(=O)NCc1ccccc1: [CH2-]C(=O)CC(CO)C(=O)NCc1ccccc1 | 61.6
CC(=O)Oc1c[nH]c(C[O])n1: CC(=O)Oc1c[nH]c(C[O-])n1 | 63.6
CC(=O)[N]c1cccc(C=CCS)c1: CC(=O)[N-]c1cccc(C=CCS)c1 | 66.9
CC(=O)OC1=C[N]C(CO)=N1: CC(=O)Oc1c[n-]c(CO)n1 | 68.8
CC(=O)CC(CO)C(=O)[N]Cc1ccccc1: CC(=O)CC(CO)C(=O)[N-]Cc1ccccc1 | 82.0
CCOC1CCCCCC(S(=O)(=O)[N]c2nnsn2)C1: CCOC1CCCCCC(S(=O)(=O)[N-]c2nnsn2)C1 | 94.8